**Computed bonds broken and formed (gas phase, 298.15 K, bond dissociation enthalpies in kcal/mol, machine-learned potential, ±0.5 kcal/mol)**

FCc1cnco1 + Br -> FCBr + c1cocn1; broken C-C in FCc1cnco1 111.6, Br-H in Br 87.2; formed C-Br in FCBr 69.8, C-H in c1cocn1 121.5; ΔH 198.8 - 191.3 = 7.5 kcal/mol

Nc1cnco1 + OO -> NO + Oc1cnco1; broken N-C in Nc1cnco1 112.0, O-O in OO 50.1; formed N-O in NO 63.6, C-O in Oc1cnco1 118.0; ΔH 162.1 - 181.6 = -19.5 kcal/mol

c1cocn1 + F -> Fc1cocn1 + [H][H]; broken C-H in c1cocn1 119.2, F-H in F 136.3; formed C-F in Fc1cocn1 129.2, H-H in [H][H] 104.1; ΔH 255.5 - 233.3 = 22.2 kcal/mol